Calculated conformers of CO[C@H]1C[C@H](C)[C@H]2C[C@H](C(C)C)C[C@@H]21 (isolated molecules, atoms numbered as in the SMILES, hydrogens last, from a machine-learned potential, ±0.1 kcal/mol)

conformer: shape | energy above the lowest (kcal/mol)
- 1: C1-O2-C3-C4 175°; C8-C9-C10-C11 -174° | 0.00
- 2: C1-O2-C3-C4 73°; C8-C9-C10-C11 64° | 0.24
- 3: C1-O2-C3-C4 174°; C8-C9-C10-C11 177° | 0.41
- 4: C1-O2-C3-C4 71°; C8-C9-C10-C11 177° | 0.64
- 5: C1-O2-C3-C4 71°; C8-C9-C10-C11 -54° | 0.80